**Bond strengths of CSc1ccc(C(=O)O)nc1 (calculated, isolated molecules, 298.15 K, ±2 kJ/mol)**

bond  radicals formed                               bond dissociation enthalpy (kJ/mol)
C-H   CSc1c[c]c(C(=O)O)nc1 + [H] (hydrogen atom)    483.4
C-O   CSc1ccc([C]=O)nc1 + [OH] (hydroxyl radical)   471.0
O-H   CSc1ccc(C([O])=O)nc1 + [H] (hydrogen atom)    470.7
C-H   CSc1[c]cc(C(=O)O)nc1 + [H] (hydrogen atom)    469.4
C-H   CSc1[c]nc(C(=O)O)cc1 + [H] (hydrogen atom)    452.5
C-C   CSc1cc[c]nc1 + O=[C]O                         433.8
C-H   [CH2]Sc1ccc(C(=O)O)nc1 + [H] (hydrogen atom)  396.8
C-S   C[S] + O=C(O)c1cc[c]cn1                       367.3
C-S   [CH3] (methyl radical) + O=C(O)c1ccc([S])cn1  290.7